Vibrations, computed (isolated molecules, harmonic)

**C[C@@H]1[C@@H](NO)COCC[C@H]1Nc1ccsc1, C11H18N2O2S**

Frequencies (harmonic, cm-1): 31, 49, 56, 70, 118, 160, 198, 207, 220, 243, 256, 275, 298, 324, 332, 341, 404, 433, 456, 474, 513, 546, 557, 600, 611, 640, 655, 694, 722, 761, 809, 852, 859, 882, 886, 896, 908, 921, 967, 979, 994, 1020, 1039, 1065, 1097, 1098, 1123, 1145, 1162, 1174, 1188, 1209, 1220, 1248, 1259, 1289, 1299, 1318, 1327, 1334, 1343, 1374, 1391, 1396, 1398, 1403, 1412, 1421, 1430, 1464, 1480, 1497, 1500, 1502, 1509, 1514, 1531, 1607, 2986, 2997, 3009, 3019, 3028, 3039, 3043, 3075, 3096, 3106, 3114, 3136, 3206, 3253, 3254, 3453, 3563, 3839
Zero-point energy: 761 kJ/mol
Entropy at 298.15 K (vibrations below 60 cm^-1 counted as 60): 524.3 J/(mol K)
Rotational constants (GHz): 1.121, 0.220, 0.198

**C[C@@H]1[C@H](NO)COCC[C@H]1Nc1ccsc1, C11H18N2O2S**

Frequencies (harmonic, cm-1): 38, 50, 58, 95, 100, 126, 186, 208, 230, 240, 252, 267, 278, 323, 328, 367, 378, 409, 455, 475, 493, 554, 576, 605, 627, 644, 657, 704, 726, 762, 789, 856, 859, 877, 882, 895, 907, 917, 961, 978, 987, 1034, 1042, 1063, 1081, 1098, 1102, 1124, 1140, 1170, 1186, 1221, 1228, 1251, 1261, 1279, 1303, 1311, 1314, 1334, 1350, 1357, 1386, 1392, 1397, 1398, 1415, 1419, 1426, 1464, 1488, 1497, 1499, 1507, 1511, 1519, 1528, 1607, 2985, 3004, 3024, 3029, 3039, 3049, 3058, 3075, 3092, 3114, 3123, 3144, 3206, 3252, 3255, 3462, 3561, 3840
Zero-point energy: 760 kJ/mol
Entropy at 298.15 K (vibrations below 60 cm^-1 counted as 60): 526.2 J/(mol K)
Rotational constants (GHz): 0.977, 0.239, 0.219

**C[C@H]1[C@@H](NO)COCC[C@H]1Nc1ccsc1, C11H18N2O2S**

Frequencies (harmonic, cm-1): 34, 55, 68, 78, 132, 164, 182, 202, 213, 238, 262, 288, 311, 328, 345, 355, 402, 447, 458, 466, 503, 569, 612, 622, 637, 653, 679, 715, 727, 760, 796, 822, 855, 858, 884, 889, 894, 919, 955, 970, 992, 1002, 1020, 1023, 1076, 1095, 1097, 1121, 1125, 1151, 1193, 1221, 1233, 1259, 1271, 1284, 1306, 1311, 1327, 1345, 1358, 1377, 1384, 1397, 1408, 1409, 1419, 1424, 1433, 1467, 1481, 1501, 1507, 1512, 1516, 1550, 1566, 1611, 2984, 3001, 3008, 3015, 3032, 3033, 3049, 3083, 3098, 3101, 3105, 3124, 3207, 3251, 3254, 3523, 3541, 3791
Zero-point energy: 762 kJ/mol
Entropy at 298.15 K (vibrations below 60 cm^-1 counted as 60): 518.6 J/(mol K)
Rotational constants (GHz): 0.916, 0.286, 0.276

**C[C@@H]1[C@@H](NO)NO[C@@H]1/N=N/c1[nH]ncc1C(=O)Nc1nnsn1, C9H12N10O3S**

Frequencies (harmonic, cm-1): 12, 27, 34, 38, 49, 75, 79, 101, 126, 141, 163, 201, 209, 232, 259, 268, 289, 300, 306, 356, 357, 373, 398, 408, 510, 525, 548, 581, 597, 615, 617, 656, 674, 696, 709, 719, 752, 770, 782, 802, 824, 836, 845, 868, 870, 894, 907, 919, 944, 968, 998, 1013, 1023, 1038, 1057, 1087, 1137, 1142, 1146, 1160, 1166, 1206, 1207, 1226, 1254, 1287, 1300, 1304, 1337, 1349, 1370, 1378, 1396, 1410, 1419, 1425, 1426, 1460, 1495, 1498, 1506, 1511, 1517, 1567, 1589, 1647, 1775, 3040, 3058, 3087, 3106, 3116, 3130, 3275, 3297, 3463, 3470, 3637, 3650
Zero-point energy: 672 kJ/mol
Entropy at 298.15 K (vibrations below 60 cm^-1 counted as 60): 619.6 J/(mol K)
Rotational constants (GHz): 0.264, 0.212, 0.127

**C[C@@H]1[C@@H](NO)NO[C@H]1/N=N/c1[nH]ncc1C(=O)Nc1nnsn1, C9H12N10O3S**

Frequencies (harmonic, cm-1): 29, 38, 47, 51, 59, 64, 80, 113, 123, 151, 186, 189, 198, 204, 219, 236, 268, 292, 306, 321, 370, 375, 406, 438, 462, 542, 550, 577, 585, 593, 605, 624, 630, 668, 704, 724, 737, 755, 762, 778, 830, 839, 882, 893, 907, 907, 913, 916, 952, 960, 990, 1016, 1021, 1026, 1038, 1060, 1101, 1114, 1129, 1146, 1149, 1200, 1203, 1221, 1252, 1261, 1292, 1301, 1320, 1361, 1369, 1377, 1388, 1398, 1420, 1440, 1449, 1456, 1490, 1504, 1510, 1520, 1546, 1581, 1597, 1614, 1772, 3034, 3040, 3068, 3079, 3117, 3129, 3275, 3465, 3466, 3489, 3646, 3667
Zero-point energy: 671 kJ/mol
Entropy at 298.15 K (vibrations below 60 cm^-1 counted as 60): 624.0 J/(mol K)
Rotational constants (GHz): 0.282, 0.213, 0.133

**C[C@@H]1[C@@H](NS(=O)(=O)C(C)(C)c2cnsn2)[C@@H]1[C@H](N)C(C)(C)C, C14H26N4O2S2**

Frequencies (harmonic, cm-1): 15, 21, 40, 44, 54, 89, 94, 104, 109, 180, 191, 197, 210, 215, 219, 220, 240, 251, 255, 265, 279, 283, 288, 296, 310, 312, 334, 339, 346, 359, 366, 391, 407, 418, 462, 470, 521, 526, 540, 550, 562, 620, 639, 694, 718, 749, 764, 812, 816, 849, 858, 888, 894, 902, 921, 935, 949, 952, 961, 973, 986, 994, 1014, 1033, 1034, 1046, 1052, 1103, 1112, 1138, 1149, 1150, 1155, 1168, 1180, 1197, 1204, 1209, 1235, 1255, 1257, 1275, 1293, 1323, 1353, 1355, 1364, 1385, 1396, 1398, 1399, 1403, 1406, 1420, 1424, 1427, 1428, 1484, 1485, 1488, 1490, 1493, 1497, 1501, 1502, 1509, 1516, 1516, 1518, 1527, 1530, 1661, 3025, 3027, 3030, 3033, 3037, 3050, 3063, 3096, 3098, 3102, 3103, 3104, 3112, 3116, 3130, 3132, 3138, 3142, 3147, 3151, 3158, 3173, 3238, 3497, 3552, 3580
Zero-point energy: 1063 kJ/mol
Entropy at 298.15 K (vibrations below 60 cm^-1 counted as 60): 683.8 J/(mol K)
Rotational constants (GHz): 0.381, 0.145, 0.134